**Geometry and vibrations (calculated, isolated molecules, Å, at the energy minimum)**

CC(=O)O/N=C\CC(=O)O, C5H7NO4:

17
CC(=O)O/N=C\CC(=O)O C5H7NO4
H 1.59 -1.32 -0.27
C -2.48 0.09 -0.60
C 0.85 -0.56 -0.06
H 4.01 1.72 1.87
C -2.81 -1.18 -1.32
H -3.86 -1.14 -1.58
N -0.32 -0.80 -0.50
H -2.19 -1.29 -2.20
C 1.25 0.67 0.69
C 2.72 0.67 1.02
O -3.25 0.98 -0.36
O -1.18 0.27 -0.17
H -2.61 -2.03 -0.68
O 3.51 -0.19 0.73
O 3.06 1.78 1.69
H 1.01 1.57 0.12
H 0.69 0.76 1.62

Vibrational wavenumbers, cm⁻¹: 32, 37, 80, 93, 134, 191, 219, 249, 449, 451, 492, 536, 548, 573, 620, 654, 688, 851, 855, 932, 974, 991, 1033, 1068, 1103, 1166, 1217, 1248, 1292, 1333, 1409, 1427, 1437, 1472, 1483, 1703, 1822, 1841, 3066, 3076, 3101, 3153, 3185, 3203, 3773
Zero-point energy: 331 kJ/mol
Entropy at 298.15 K (vibrations below 60 cm^-1 counted as 60): 428.5 J/(mol K)
Rotational constants (GHz): 3.980, 0.518, 0.461

NCNc1nnc(C(=O)[C@H](C(F)F)[C@H]2CCNN2)o1, C9H14F2N6O2:

33
NCNc1nnc(C(=O)[C@H](C(F)F)[C@H]2CCNN2)o1 C9H14F2N6O2
O -0.16 1.37 -1.84
F 2.35 -0.42 -2.99
H 1.06 0.78 4.53
H 2.43 3.34 4.50
C -0.98 -1.58 -1.88
H -3.28 -2.22 -3.05
H -0.84 -2.61 -2.23
C 0.42 -0.96 -1.78
H 1.08 3.47 2.57
F 1.22 -2.19 -3.61
C 1.54 1.68 1.84
C 1.10 -0.93 -3.14
C -3.24 -1.54 -1.11
H 1.26 1.84 5.75
C 2.17 2.40 4.02
N 1.76 2.73 2.66
C -1.80 -1.58 -0.59
N -3.16 -1.33 -2.58
N 1.87 0.43 2.03
H -1.59 -2.45 0.03
N 1.49 -0.22 0.87
N 1.10 1.76 4.76
H -1.58 -0.70 0.01
H 3.07 1.80 3.92
H -3.79 -0.71 -0.66
C 0.96 0.66 0.09
H -1.79 0.09 -2.73
O 0.96 1.91 0.65
H -3.79 -2.46 -0.91
H 1.04 -1.58 -1.13
N -1.82 -0.91 -2.88
H 0.57 -0.33 -3.88
C 0.37 0.45 -1.24

Vibrational wavenumbers, cm⁻¹: 18, 32, 42, 60, 65, 74, 83, 105, 124, 142, 160, 183, 223, 233, 253, 270, 312, 331, 350, 419, 467, 516, 533, 559, 572, 600, 632, 678, 728, 743, 757, 783, 819, 848, 862, 864, 908, 934, 950, 966, 979, 1001, 1022, 1026, 1063, 1070, 1090, 1100, 1116, 1123, 1135, 1148, 1155, 1162, 1235, 1252, 1257, 1282, 1294, 1314, 1329, 1344, 1359, 1375, 1383, 1389, 1421, 1434, 1446, 1455, 1498, 1510, 1525, 1533, 1546, 1564, 1638, 1664, 1743, 3046, 3056, 3061, 3066, 3098, 3103, 3123, 3133, 3143, 3486, 3514, 3523, 3605, 3606
Zero-point energy: 686 kJ/mol
Entropy at 298.15 K (vibrations below 60 cm^-1 counted as 60): 586.9 J/(mol K)
Rotational constants (GHz): 0.629, 0.197, 0.169